## Conformers (calculated, gas phase, atoms numbered as in the SMILES, hydrogens last, from a machine-learned potential, ±0.1 kcal/mol)

### NCc1nncc2nnn(CS[C@H]3C[C@H](NN)C[C@H]4OCC[C@H]43)c12

conformer,shape,ΔE (kcal/mol)
1,H25-N1-C2-C3 67°; N1-C2-C3-N4 -119°; N9-N10-C11-S12 -103°; N10-C11-S12-C13 70°; C11-S12-C13-C14 96°; S12 on C13 axial; N16 on C15 equatorial; O20 on C19 axial; C22 on C23 equatorial,0.00
2,H25-N1-C2-C3 175°; N1-C2-C3-N4 122°; N9-N10-C11-S12 111°; N10-C11-S12-C13 -62°; C11-S12-C13-C14 88°,3.91
3,H25-N1-C2-C3 177°; N1-C2-C3-N4 125°; N9-N10-C11-S12 -90°; N10-C11-S12-C13 100°; C11-S12-C13-C14 166°,5.14
4,H25-N1-C2-C3 61°; N1-C2-C3-N4 -114°; N9-N10-C11-S12 -98°; N10-C11-S12-C13 -170°; C11-S12-C13-C14 85°; S12 on C13 axial; N16 on C15 equatorial; O20 on C19 axial; C22 on C23 equatorial,5.67
5,H25-N1-C2-C3 -179°; N1-C2-C3-N4 108°; N9-N10-C11-S12 -54°; N10-C11-S12-C13 -71°; C11-S12-C13-C14 75°,6.85

### NCc1nncc2nnn(CS[C@H]3C[C@H](NN)C[C@H]4OCC[C@@H]43)c12

conformer,shape,ΔE (kcal/mol)
1,H25-N1-C2-C3 -177°; N1-C2-C3-N4 -120°; N9-N10-C11-S12 -108°; N10-C11-S12-C13 69°; C11-S12-C13-C14 -80°; S12 on C13 equatorial; N16 on C15 axial; O20 on C19 equatorial; C22 on C23 equatorial,0.00
2,H25-N1-C2-C3 -177°; N1-C2-C3-N4 -119°; N9-N10-C11-S12 -104°; N10-C11-S12-C13 67°; C11-S12-C13-C14 124°; S12 on C13 equatorial; N16 on C15 axial; O20 on C19 equatorial; C22 on C23 equatorial,0.01
3,H25-N1-C2-C3 68°; N1-C2-C3-N4 -121°; N9-N10-C11-S12 -110°; N10-C11-S12-C13 68°; C11-S12-C13-C14 -77°,6.21
4,H25-N1-C2-C3 170°; N1-C2-C3-N4 119°; N9-N10-C11-S12 98°; N10-C11-S12-C13 172°; C11-S12-C13-C14 -71°,6.82
5,H25-N1-C2-C3 -49°; N1-C2-C3-N4 6°; N9-N10-C11-S12 -100°; N10-C11-S12-C13 65°; C11-S12-C13-C14 69°,7.17

### NCc1nncc2nnn(CS[C@H]3C[C@H](NN)C[C@@H]4OCC[C@H]43)c12

conformer,shape,ΔE (kcal/mol)
1,H25-N1-C2-C3 -67°; N1-C2-C3-N4 121°; N9-N10-C11-S12 103°; N10-C11-S12-C13 -61°; C11-S12-C13-C14 92°; S12 on C13 axial; N16 on C15 equatorial; O20 on C19 equatorial; C22 on C23 equatorial,0.00
2,H25-N1-C2-C3 65°; N1-C2-C3-N4 -118°; N9-N10-C11-S12 -102°; N10-C11-S12-C13 67°; C11-S12-C13-C14 78°; S12 on C13 axial; N16 on C15 equatorial; O20 on C19 equatorial; C22 on C23 equatorial,0.36
3,H25-N1-C2-C3 -178°; N1-C2-C3-N4 -118°; N9-N10-C11-S12 -98°; N10-C11-S12-C13 174°; C11-S12-C13-C14 44°; S12 on C13 axial; N16 on C15 equatorial; O20 on C19 equatorial; C22 on C23 equatorial,1.88
4,H25-N1-C2-C3 -179°; N1-C2-C3-N4 123°; N9-N10-C11-S12 -82°; N10-C11-S12-C13 82°; C11-S12-C13-C14 73°; S12 on C13 axial; N16 on C15 equatorial; O20 on C19 equatorial; C22 on C23 equatorial,2.23
5,H25-N1-C2-C3 -178°; N1-C2-C3-N4 -118°; N9-N10-C11-S12 -102°; N10-C11-S12-C13 60°; C11-S12-C13-C14 61°,4.10

### NCc1nncc2nnn(CS[C@H]3C[C@H](NN)C[C@@H]4OCC[C@@H]43)c12

conformer,shape,ΔE (kcal/mol)
1,H25-N1-C2-C3 66°; N1-C2-C3-N4 -119°; N9-N10-C11-S12 -99°; N10-C11-S12-C13 61°; C11-S12-C13-C14 143°; S12 on C13 axial; N16 on C15 equatorial; O20 on C19 equatorial; C22 on C23 axial,0.00
2,H25-N1-C2-C3 66°; N1-C2-C3-N4 -118°; N9-N10-C11-S12 -101°; N10-C11-S12-C13 63°; C11-S12-C13-C14 66°; S12 on C13 axial; N16 on C15 equatorial; O20 on C19 equatorial; C22 on C23 axial,0.79
3,H25-N1-C2-C3 -54°; N1-C2-C3-N4 2°; N9-N10-C11-S12 -98°; N10-C11-S12-C13 57°; C11-S12-C13-C14 67°,3.16
4,H25-N1-C2-C3 63°; N1-C2-C3-N4 -119°; N9-N10-C11-S12 -56°; N10-C11-S12-C13 -77°; C11-S12-C13-C14 53°; S12 on C13 axial; N16 on C15 equatorial; O20 on C19 equatorial; C22 on C23 axial,3.28
5,H25-N1-C2-C3 58°; N1-C2-C3-N4 -114°; N9-N10-C11-S12 -95°; N10-C11-S12-C13 171°; C11-S12-C13-C14 70°; S12 on C13 axial; N16 on C15 equatorial; O20 on C19 equatorial; C22 on C23 axial,4.94

### CN(C)N1C[C@H](c2ccccc2)CC1=O

conformer,shape,ΔE (kcal/mol)
1,C1-N2-N4-C5 -126°; C5-C6-C7-C8 119°,0.00
2,C1-N2-N4-C5 -116°; C5-C6-C7-C8 -81°,0.01
3,C1-N2-N4-C5 -107°; C5-C6-C7-C8 138°,0.43
4,C1-N2-N4-C5 -130°; C5-C6-C7-C8 -148°,0.66
5,C1-N2-N4-C5 -67°; C5-C6-C7-C8 -64°,2.72

### Nc1cccc(OC(F)(F)F)c1

conformer,shape,ΔE (kcal/mol)
1,H13-N1-C2-C3 -158°; C5-C6-O7-C8 -1°; C6-O7-C8-F9 -179°,0.00
2,H13-N1-C2-C3 -26°; C5-C6-O7-C8 -179°; C6-O7-C8-F9 -61°,0.12